# Reaction thermochemistry, calculated (isolated molecules, 298.15 K, machine-learned potential, ±3 kJ/mol)

reaction: type, ΔH (kJ/mol), Gibbs energy of reaction (kJ/mol), log10 K
CCCC(=O)c1cccc(CO)c1 = CCCC(=O)c1cccc(C=O)c1 + [H][H]: loss of hydrogen from the alcohol, 59.2, 25.3, -4.4
CN=C(N)CC(C)(C)C + C = CC + CN=C(N)CC(C)C: exchange of groups with methane, 18.2, 11.0, -1.9